Calculated geometry (gas phase, Å, at the energy minimum):

41
C18H20N2O
C 0.7368 0.6436 4.1789
H -2.8012 -1.2002 -2.8457
H -1.2365 -1.8480 3.5651
H -1.0769 -3.0146 -2.7131
H -2.1670 1.1737 -3.3739
N 1.3461 -0.6072 -1.6465
N -0.2080 -0.2460 4.3774
C 1.5113 0.7465 2.9953
H 2.7866 -1.5990 -0.5547
H -0.7174 1.8691 -2.6647
H -4.0923 0.3758 -1.7668
H 4.0418 2.6128 1.6235
C 0.2227 -1.1404 2.1790
H -0.4946 -0.5708 -3.3252
H -2.8544 2.4633 -1.4160
C 2.3288 -0.6095 -0.5854
H -2.4599 -3.3144 -1.6434
C 3.3999 0.5360 -0.7139
H 0.9238 1.3425 4.9880
C -1.6075 -2.6645 -1.8287
C 2.9852 0.9419 0.6859
H 4.4287 0.2017 -0.8353
H -0.0260 -1.8663 1.4170
H -1.6839 1.6445 -0.3926
C -1.5173 1.1476 -2.4947
H -0.1441 -0.0915 -0.3122
C 2.5204 1.7404 2.8591
H -0.9311 -2.7315 -0.9772
H 2.6823 2.4147 3.6904
C -0.9352 -0.2685 -2.3737
C 2.0234 -0.0286 0.7956
C 3.2759 1.8558 1.7141
C 1.2375 -0.1826 1.9554
H -3.8668 0.6086 -0.0236
C -3.3472 0.4257 -0.9615
H 3.1492 1.2495 -1.4973
C -2.0713 -1.2399 -2.0238
O -2.7221 -0.8403 -0.8256
C -2.3345 1.5168 -1.2597
C 0.1468 -0.3174 -1.3409
C -0.4521 -1.1294 3.3714

Structure: C[C@H]1OCCC[C@H]1/C=N/[C@H]1Cc2ccc3cnccc3c21

41
C18H20N2O
H -1.9503 -1.5569 1.5099
C -2.3206 0.1888 -0.7092
H 2.6428 1.4073 0.3746
N -0.1646 0.0370 0.5341
H -4.8428 -2.1098 -0.4362
C 0.6888 0.8856 0.9377
H -4.3346 -0.1802 -4.7597
H 1.9785 -1.1874 3.0900
H 4.1233 -1.5298 2.4918
C 2.7174 0.7445 2.3816
C 2.1591 0.6100 0.9515
C -1.8185 1.7675 -4.0549
O 4.1243 0.5400 2.3728
C 2.5401 -0.7291 0.3348
H 0.3744 1.8712 1.3102
C -2.4017 0.5780 -2.0580
H 4.3416 -1.9061 0.0780
H 2.1971 -0.7665 -0.6987
C 4.0500 -0.9143 0.4272
C -4.2968 -1.0189 -2.2014
H 2.5311 -0.0792 4.3526
C -1.5858 1.5152 -2.7283
C -4.1812 -1.3780 -0.8772
H 4.5531 -0.1799 -0.2058
C -2.4965 -0.6647 1.2084
H 0.9856 0.1895 3.5381
H 2.6048 1.7820 2.7012
H 5.6003 -0.7430 1.9308
H -0.7881 2.0211 -2.2022
H -5.0608 -1.4678 -2.8235
H -1.2101 2.4797 -4.5952
H -3.1206 -0.3124 2.0287
C -3.4301 -0.0618 -2.8004
N -2.7971 1.1664 -4.7851
C -1.5540 0.4289 0.5788
C -3.1567 -0.7415 -0.1543
C 4.5149 -0.7256 1.8591
H 2.0229 -1.5364 0.8555
C 2.0132 -0.1443 3.3975
C -3.5584 0.2934 -4.1671
H -1.6940 1.4274 1.0121

Structure: C[C@H]1OCCC[C@H]1/C=N/[C@@H]1Cc2ccc3cnccc3c21

41
C18H20N2O
H 0.7084 0.9966 -1.6846
C 1.2234 1.2059 1.2779
C 2.6258 1.0333 0.7050
C 1.6202 -1.5256 3.9879
C -0.0189 1.0121 -2.4840
H 0.6668 -1.4141 4.5035
H -2.6863 -2.4698 0.3453
H 1.2364 2.0901 -3.8316
C -2.1770 0.4213 -3.4221
C 1.8941 -0.3126 3.1289
H -4.8595 -1.3311 -2.1946
H 1.2130 2.0629 1.9577
C 0.8201 -0.0480 2.0679
C -2.8067 -1.3908 0.2683
H 0.4990 1.4131 0.4904
C 0.6707 -1.2474 1.1558
H -1.4019 0.2095 0.9367
H 1.9502 0.5799 3.7691
C -1.7414 1.0815 -4.5991
H -4.0912 -0.1405 -4.2317
H 4.5790 0.4248 1.4278
C -1.4203 -0.6436 0.2533
H -3.5131 -1.0366 1.0181
C -1.2799 0.3966 -2.3200
C -3.8900 -0.8549 -2.2269
H 2.4082 -1.6417 4.7285
H 1.5831 -2.4306 3.3841
H -2.4087 1.1184 -5.4542
H -0.1247 0.1389 2.5844
N -0.2873 -1.5323 0.3652
C 0.2774 1.6136 -3.6788
O 3.1594 -0.5023 2.5124
C 3.5902 0.6566 1.8167
N -0.5720 1.6610 -4.7407
H 2.6287 0.2456 -0.0519
C -2.9948 -0.8721 -1.1431
C -1.7682 -0.2652 -1.1786
H 1.5004 -1.9506 1.1618
C -3.4577 -0.1956 -3.3556
H 2.9627 1.9535 0.2251
H 3.6825 1.4902 2.5256

Structure: C[C@H]1OCCC[C@H]1/C=N\[C@@H]1Cc2ccc3cnccc3c21

28
C10H14FNO2
C -0.1642 0.8742 2.3313
C -1.5428 0.3232 -0.0067
C 1.7082 0.9240 -1.8715
C 0.4459 -2.4762 -1.5537
F 2.0996 0.9204 -3.2017
C -0.9913 -0.7308 0.7148
H 2.5781 -1.0058 -1.5632
H 1.3816 -3.0078 -1.7412
N -0.5224 3.2515 2.0007
H -2.0634 0.1185 -0.9330
H 2.4354 1.5106 -1.3105
H -1.8442 2.4428 -0.1546
C -1.4128 1.6365 0.4251
C -1.0787 -2.1501 0.2300
O 0.5491 -1.1367 -1.9302
H 0.1308 -1.2390 2.4696
H 0.3784 1.0845 3.2442
H -1.8021 -2.2249 -0.5870
C 1.6488 -0.4738 -1.3343
H 0.7282 1.3938 -1.8090
H -1.4017 -2.8054 1.0379
H -1.2260 3.8913 1.6721
H 1.5276 -0.4274 -0.2487
C -0.7177 1.9283 1.5999
O 0.1819 -2.6701 -0.1946
C -0.3074 -0.4341 1.8931
H -0.3566 3.3656 2.9865
H -0.3622 -2.8831 -2.1652

Structure: Nc1ccc(COCOCCF)cc1

28
C10H13NO3S
C -4.8715 1.0505 1.5897
H -1.4641 0.0013 3.2416
H -1.1878 1.2424 -1.5234
H 4.7455 -1.5934 -0.8664
O 3.3819 0.1899 -2.5525
S 2.8286 -1.0674 -2.1295
C -0.1718 0.2252 1.5367
C -0.0852 0.5740 0.1867
H 3.7601 -3.0442 -1.2563
C 1.2019 0.5108 -0.5482
C -2.5437 0.6498 1.5163
C -1.3865 0.2618 2.1960
H 1.5924 -1.6513 -0.1339
H 4.7647 -2.2767 -2.5170
H -5.6627 0.9831 2.3284
O -3.6866 0.6519 2.2509
C -2.4704 1.0060 0.1735
H -4.7956 2.0779 1.2300
C 4.1633 -2.1062 -1.6271
N 2.4318 0.3236 0.2315
O 1.9783 -1.8188 -3.0015
H 1.2833 1.1444 -1.4230
H 0.7273 -0.0567 2.0671
H 3.1839 0.8148 -0.2457
C 1.9672 -0.7621 -0.6244
H -5.0983 0.3887 0.7522
H -3.3473 1.3158 -0.3730
C -1.2387 0.9648 -0.4784

Structure: COc1ccc([C@H]2N[C@@H]2S(C)(=O)=O)cc1

36
C16H19N
H -1.8020 0.8387 0.4254
C -2.1438 -1.1527 -0.2504
H -0.0771 2.3454 0.7605
H -2.9477 -0.8159 -0.9096
C 1.0530 -0.9413 0.7346
C -1.4254 -2.3254 -0.9032
H 0.3164 -0.3433 -3.1454
H -2.6001 -1.4592 0.6920
C -0.1616 -0.3175 1.0325
H -0.1816 2.7326 -3.0006
H 2.8888 -1.7542 1.4974
C -0.6013 -1.8679 -2.0680
H -0.2591 -2.6181 -2.7707
C 0.4278 1.6286 -1.2426
H -0.9266 3.1691 -0.5530
C 2.5731 -1.3372 4.1087
C -1.2007 0.0371 -0.0086
C -0.2658 -0.5903 -2.2671
H -0.7819 -2.8312 -0.1758
H 1.3021 -1.1689 -0.2915
H 1.3453 1.1585 -0.8782
C -0.6660 0.5488 -1.3616
H -2.1507 -3.0708 -1.2328
C 1.6444 -0.9955 3.0708
N 3.3256 -1.6122 4.9453
H 0.7736 3.5119 -0.2426
C 0.4338 -0.3782 3.3888
C -0.4500 -0.0469 2.3738
C 0.0246 2.7206 -0.2561
H 1.4737 3.0512 -2.4874
H -1.3854 0.4380 2.6234
H 1.0932 1.5592 -3.3311
C 0.7215 2.2703 -2.5965
H 0.1977 -0.1597 4.4201
H -1.5186 1.0526 -1.8397
C 1.9506 -1.2759 1.7394

Structure: CC(C)[C@H]1C=CCC[C@H]1c1ccc(C#N)cc1